Enthalpies of homolysis, computed (gas phase, 298.15 K, machine-learned potential, ±1.9 kJ/mol):

C=CCCO:

bond  radicals formed    enthalpy of homolysis (kJ/mol)
C-H   [CH]=CCCO + [H]    465.8
C-H   C=[C]CCO + [H]     451.1
O-H   C=CCC[O] + [H]     443.8
C-C   [CH]=C + [CH2]CO   425.2
C-O   [CH2]CC=C + [OH]   399.4
C-H   C=CC[CH]O + [H]    396.6
C-H   C=C[CH]CO + [H]    366.5
C-C   [CH2]C=C + [CH2]O  305.5

OCCC1C=CCC=C1:

bond  radicals formed           enthalpy of homolysis (kJ/mol)
C-H   OCCC1[C]=CCC=C1 + [H]     459.2
C-H   OCCC1C=[C]CC=C1 + [H]     458.9
O-H   [O]CCC1C=CCC=C1 + [H]     442.0
C-H   OC[CH]C1C=CCC=C1 + [H]    420.6
C-O   [OH] + [CH2]CC1C=CCC=C1   396.1
C-H   O[CH]CC1C=CCC=C1 + [H]    395.6
C-C   [CH2]O + [CH2]C1C=CCC=C1  367.6
C-H   OCCC1C=C[CH]C=C1 + [H]    316.6
C-H   OCC[C]1C=CCC=C1 + [H]     309.3
C-C   [CH2]CO + [CH]1C=CCC=C1   273.9

CC1CCN(C(=O)O)C1:

bond  radicals formed             enthalpy of homolysis (kJ/mol)
C-O   CC1CCN([C]=O)C1 + [OH]      455.4
O-H   CC1CCN(C([O])=O)C1 + [H]    455.2
C-H   [CH2]C1CCN(C(=O)O)C1 + [H]  425.6
C-H   CC1[CH]CN(C(=O)O)C1 + [H]   415.8
C-H   C[C]1CCN(C(=O)O)C1 + [H]    405.8
C-N   CC1CC[N]C1 + O=[C]O         404.2
C-H   CC1[CH]N(C(=O)O)CC1 + [H]   387.3
C-H   CC1C[CH]N(C(=O)O)C1 + [H]   387.0
C-C   [CH3] + O=C(O)N1C[CH]CC1    372.9

C#Cc1ccc(C)s1:

bond  radicals formed          enthalpy of homolysis (kJ/mol)
C-C   [C]#C + Cc1cc[c]s1       604.5
C-H   [C]#Cc1ccc(C)s1 + [H]    523.1
C-H   C#Cc1[c]cc(C)s1 + [H]    486.5
C-H   C#Cc1c[c]c(C)s1 + [H]    483.5
C-C   C#Cc1cc[c]s1 + [CH3]     453.2
C-H   C#Cc1ccc([CH2])s1 + [H]  358.5

C=C(C1CC1)S(C)=O:

bond  radicals formed             enthalpy of homolysis (kJ/mol)
C-H   [CH]=C(C1CC1)S(C)=O + [H]   464.6
C-H   C=C(C1[CH]C1)S(C)=O + [H]   456.8
C-C   C=[C]S(C)=O + [CH]1CC1      456.8
C-H   [CH2]S(=O)C(=C)C1CC1 + [H]  425.4
C-H   C=C([C]1CC1)S(C)=O + [H]    401.7
C-S   C=[C]C1CC1 + C[S]=O         257.3
C-S   C=C([S]=O)C1CC1 + [CH3]     215.9

C#CCC(=C)C1CO1:

bond  radicals formed          enthalpy of homolysis (kJ/mol)
C-H   [C]#CCC(=C)C1CO1 + [H]   558.1
C-H   [CH]=C(CC#C)C1CO1 + [H]  472.4
C-C   [C]#C + [CH2]C(=C)C1CO1  462.7
C-C   C#CC[C]=C + [CH]1CO1     444.0
C-H   C#CCC(=C)C1[CH]O1 + [H]  436.3
C-H   C#CCC(=C)[C]1CO1 + [H]   394.8
C-C   C#C[CH2] + C=[C]C1CO1    368.7
C-H   C#C[CH]C(=C)C1CO1 + [H]  330.9

O=[N+]([O-])C[N+](=O)[O-]:

bond  radicals formed                     enthalpy of homolysis (kJ/mol)
C-H   O=[N+]([O-])[CH][N+](=O)[O-] + [H]  419.8
C-N   O=[N+][O-] + [CH2][N+](=O)[O-]      197.8